# Enthalpies of isomers (calculated, gas phase, 298.15 K, machine-learned potential, ±0.01 eV)

## C13H16O

isomer	enthalpy above the lowest of these (eV)
c1ccc(C[C@H]2O[C@@H]2C2CCC2)cc1	0.000
c1ccc(C[C@H]2O[C@H]2C2CCC2)cc1	0.067

## C5H11BO3Si

isomer	enthalpy above the lowest of these (eV)
O=C1[C@H]([SiH3])CC[C@@H]1B(O)O	0.000
O=C1[C@H](B(O)O)CC[C@H]1[SiH3]	0.012